# Vibrations, calculated (gas phase, harmonic)

## CC[C@H](F)[C@H]1CO1, C5H9FO

Vibrational wavenumbers, cm⁻¹: 77, 100, 169, 217, 248, 321, 425, 487, 514, 776, 857, 875, 911, 981, 987, 1065, 1090, 1132, 1152, 1166, 1175, 1208, 1278, 1297, 1307, 1356, 1408, 1421, 1477, 1485, 1509, 1517, 1538, 3042, 3045, 3057, 3090, 3119, 3120, 3135, 3138, 3217
Zero-point energy: 85.0 kcal/mol
Entropy at 298.15 K (vibrations below 60 cm^-1 counted as 60): 360.4 J/(mol K)
Rotational constants (GHz): 5.152, 1.636, 1.355

## CC[C@H](F)[C@@H]1CO1, C5H9FO

Vibrational wavenumbers, cm⁻¹: 86, 97, 168, 219, 254, 323, 413, 502, 516, 779, 854, 870, 923, 961, 990, 1067, 1092, 1133, 1152, 1162, 1168, 1209, 1278, 1293, 1312, 1356, 1405, 1421, 1469, 1486, 1508, 1518, 1538, 3040, 3047, 3057, 3086, 3113, 3121, 3139, 3144, 3209
Zero-point energy: 85.0 kcal/mol
Entropy at 298.15 K (vibrations below 60 cm^-1 counted as 60): 359.4 J/(mol K)
Rotational constants (GHz): 5.421, 1.598, 1.339

## O=NCCCC(=O)O, C4H7NO3

Vibrational wavenumbers, cm⁻¹: 36, 45, 53, 150, 230, 314, 410, 490, 521, 563, 622, 659, 790, 848, 883, 925, 1024, 1076, 1108, 1172, 1189, 1228, 1291, 1319, 1350, 1394, 1437, 1471, 1478, 1484, 1588, 1816, 3058, 3061, 3069, 3104, 3122, 3131, 3772
Zero-point energy: 73.3 kcal/mol
Entropy at 298.15 K (vibrations below 60 cm^-1 counted as 60): 388.0 J/(mol K)
Rotational constants (GHz): 3.469, 1.229, 1.111

## C=C[C@H](CN)OC=N, C5H10N2O

Vibrational wavenumbers, cm⁻¹: 68, 77, 124, 193, 210, 232, 287, 338, 360, 483, 512, 665, 737, 827, 833, 869, 955, 963, 1004, 1014, 1040, 1073, 1089, 1143, 1188, 1210, 1282, 1310, 1324, 1347, 1372, 1406, 1440, 1469, 1506, 1654, 1688, 1700, 2986, 3088, 3110, 3121, 3146, 3157, 3243, 3512, 3532, 3598
Zero-point energy: 96.5 kcal/mol
Entropy at 298.15 K (vibrations below 60 cm^-1 counted as 60): 390.3 J/(mol K)
Rotational constants (GHz): 2.356, 1.769, 1.150

## CN(/C=C/F)CCN, C5H11FN2

Vibrational wavenumbers, cm⁻¹: 47, 100, 159, 194, 219, 262, 288, 323, 369, 416, 454, 482, 620, 765, 830, 862, 902, 934, 964, 1064, 1104, 1124, 1135, 1153, 1187, 1239, 1243, 1324, 1337, 1350, 1371, 1405, 1441, 1458, 1491, 1503, 1515, 1527, 1647, 1722, 2969, 2979, 2989, 3076, 3089, 3102, 3142, 3194, 3247, 3505, 3595
Zero-point energy: 103.5 kcal/mol
Entropy at 298.15 K (vibrations below 60 cm^-1 counted as 60): 392.1 J/(mol K)
Rotational constants (GHz): 4.496, 0.895, 0.824

## CN(/C=C\F)CCN, C5H11FN2

Vibrational wavenumbers, cm⁻¹: 13, 64, 118, 166, 207, 253, 265, 295, 381, 410, 520, 548, 707, 730, 850, 865, 887, 902, 943, 1032, 1077, 1095, 1131, 1153, 1185, 1227, 1264, 1299, 1340, 1361, 1403, 1425, 1441, 1470, 1502, 1505, 1519, 1523, 1647, 1737, 2978, 2986, 2988, 3074, 3104, 3110, 3174, 3189, 3250, 3504, 3594
Zero-point energy: 103.5 kcal/mol
Entropy at 298.15 K (vibrations below 60 cm^-1 counted as 60): 398.8 J/(mol K)
Rotational constants (GHz): 3.753, 1.065, 0.982